# Reaction energies, calculated (gas phase, 298.15 K, from a machine-learned potential, ±3 kJ/mol)

reaction: ΔH (kJ/mol); ΔG (kJ/mol)
- O=Cc1cnccc1Cl + nitric acid, O[N+](=O)[O-] → O=Cc1c(Cl)ccnc1[N+](=O)[O-] + water, O: -88.4; -82.4
- O=Cc1cnccc1Cl + hydrogen cyanide, C#N → N#CC(O)c1cnccc1Cl: -43.2; 4.4
- O=Cc1cnccc1Cl + nitric acid, O[N+](=O)[O-] → O=Cc1cnc([N+](=O)[O-])cc1Cl + water, O: -108.0; -102.8
- O=Cc1cnccc1Cl + hydroxylamine, NO → ON=Cc1cnccc1Cl + water, O: -58.7; -53.5
- O=Cc1cnccc1Cl + methane, C → formaldehyde, C=O + Cc1cnccc1Cl: 32.9; 27.9
- O=Cc1cnccc1Cl + chlorine, ClCl → O=Cc1cnc(Cl)cc1Cl + hydrogen chloride, Cl: -124.7; -122.6
- O=Cc1cnccc1Cl + water, O → OC(O)c1cnccc1Cl: -21.0; 27.0
- O=Cc1cnccc1Cl + hydrogen peroxide, OO → O=C(O)c1cnccc1Cl + water, O: -354.1; -347.2
- O=Cc1cnccc1S + chlorine, ClCl → O=Cc1c(S)ccnc1Cl + hydrogen chloride, Cl: -116.4; -115.3
- O=Cc1cnccc1S + methanol, CO → COC(O)c1cnccc1S: -32.2; 19.7
- O=Cc1cnccc1S + nitric acid, O[N+](=O)[O-] → O=Cc1cncc([N+](=O)[O-])c1S + water, O: -97.4; -90.6
- O=Cc1cnccc1S + nitric acid, O[N+](=O)[O-] → O=Cc1c(S)ccnc1[N+](=O)[O-] + water, O: -95.4; -91.1
- O=Cc1cnccc1S + hydrogen cyanide, C#N → N#CC(O)c1cnccc1S: -26.3; 17.9
- O=Cc1cnccc1S + chlorine, ClCl → O=Cc1cncc(Cl)c1S + hydrogen chloride, Cl: -115.9; -113.2
- O=Cc1cnccc1S + hydroxylamine, NO → ON=Cc1cnccc1S + water, O: -50.1; -45.2
- O=Cc1cnccc1S + methylamine, CN → CN=Cc1cnccc1S + water, O: -27.1; -21.6
- O=[N+]([O-])c1ccncc1-c1ccccc1 + nitric acid, O[N+](=O)[O-] → O=[N+]([O-])c1ccnc([N+](=O)[O-])c1-c1ccccc1 + water, O: -99.0; -94.1
- O=[N+]([O-])c1ccncc1-c1ccccc1 + 3 hydrogen, [H][H] → Nc1ccncc1-c1ccccc1 + 2 water, O: -494.4; -479.8
- O=[N+]([O-])c1ccncc1-c1ccccc1 + chlorine, ClCl → O=[N+]([O-])c1ccncc1-c1ccccc1Cl + hydrogen chloride, Cl: -121.7; -117.6
- O=[N+]([O-])c1ccncc1-c1ccccc1 + chlorine, ClCl → O=[N+]([O-])c1c(Cl)cncc1-c1ccccc1 + hydrogen chloride, Cl: -105.4; -103.5
- O=[N+]([O-])c1ccncc1-c1ccccc1 + nitric acid, O[N+](=O)[O-] → O=[N+]([O-])c1cncc(-c2ccccc2)c1[N+](=O)[O-] + water, O: -87.2; -79.8
- O=[N+]([O-])c1ccncc1Br + nitric acid, O[N+](=O)[O-] → O=[N+]([O-])c1cc([N+](=O)[O-])c(Br)cn1 + water, O: -104.6; -99.2
- O=[N+]([O-])c1ccncc1Br + 3 hydrogen, [H][H] → Nc1ccncc1Br + 2 water, O: -511.9; -497.4
- O=[N+]([O-])c1ccncc1Br + hydrogen chloride, Cl → O=[N+]([O-])c1ccncc1Cl + hydrogen bromide, Br: 5.3; 5.2
- O=[N+]([O-])c1ccncc1Br + chlorine, ClCl → O=[N+]([O-])c1c(Cl)cncc1Br + hydrogen chloride, Cl: -104.8; -103.6
- O=[N+]([O-])c1ccncc1Br + nitric acid, O[N+](=O)[O-] → O=[N+]([O-])c1cncc(Br)c1[N+](=O)[O-] + water, O: -83.2; -76.6
- O=[N+]([O-])c1ccncc1Br + chlorine, ClCl → O=[N+]([O-])c1ccnc(Cl)c1Br + hydrogen chloride, Cl: -114.2; -112.6
- O=[N+]([O-])c1ccncc1C(F)(F)F + 3 hydrogen, [H][H] → Nc1ccncc1C(F)(F)F + 2 water, O: -515.0; -501.5
- O=[N+]([O-])c1ccncc1C(F)(F)F + methane, C → Cc1cnccc1[N+](=O)[O-] + fluoroform, FC(F)F: -12.0; -19.8
- O=[N+]([O-])c1ccncc1C(F)(F)F + nitric acid, O[N+](=O)[O-] → O=[N+]([O-])c1cncc(C(F)(F)F)c1[N+](=O)[O-] + water, O: -77.7; -71.4
- O=[N+]([O-])c1ccncc1C(F)(F)F + chlorine, ClCl → O=[N+]([O-])c1ccnc(Cl)c1C(F)(F)F + hydrogen chloride, Cl: -102.7; -100.3
- O=[N+]([O-])c1ccncc1C(F)(F)F + nitric acid, O[N+](=O)[O-] → O=[N+]([O-])c1cc([N+](=O)[O-])c(C(F)(F)F)cn1 + water, O: -100.7; -95.3
- O=[N+]([O-])c1ccncc1C(F)(F)F + chlorine, ClCl → O=[N+]([O-])c1cc(Cl)ncc1C(F)(F)F + hydrogen chloride, Cl: -120.9; -118.8
- O=[N+]([O-])c1ccncc1C1CC1 + chlorine, ClCl → O=[N+]([O-])c1ccncc1C1(Cl)CC1 + hydrogen chloride, Cl: -109.4; -105.9
- O=[N+]([O-])c1ccncc1C1CC1 + chlorine, ClCl → O=[N+]([O-])c1ccncc1C1CC1Cl + hydrogen chloride, Cl: -116.8; -112.6
- O=[N+]([O-])c1ccncc1C1CC1 + 3 hydrogen, [H][H] → Nc1ccncc1C1CC1 + 2 water, O: -489.8; -475.3
- O=[N+]([O-])c1ccncc1C1CC1 + nitric acid, O[N+](=O)[O-] → O=[N+]([O-])c1cncc(C2CC2)c1[N+](=O)[O-] + water, O: -87.1; -81.3
- O=[N+]([O-])c1ccncc1C1CC1 + hydrogen, [H][H] → CCCc1cnccc1[N+](=O)[O-]: -153.4; -120.7
- O=[N+]([O-])c1ccncc1C1CC1 + hydrogen, [H][H] → CC(C)c1cnccc1[N+](=O)[O-]: -152.4; -119.0
- O=[N+]([O-])c1ccncc1C1CC1 + chlorine, ClCl → O=[N+]([O-])c1ccnc(Cl)c1C1CC1 + hydrogen chloride, Cl: -120.1; -117.4
- O=[N+]([O-])c1ccncc1C1CC1 + chlorine, ClCl → O=[N+]([O-])c1cc(Cl)ncc1C1CC1 + hydrogen chloride, Cl: -123.2; -121.1
- O=[N+]([O-])c1ccncc1CO → O=Cc1cnccc1[N+](=O)[O-] + hydrogen, [H][H]: 83.8; 45.6
- O=[N+]([O-])c1ccncc1CO + nitric acid, O[N+](=O)[O-] → O=[N+]([O-])c1cc([N+](=O)[O-])c(CO)cn1 + water, O: -106.7; -101.3
- O=[N+]([O-])c1ccncc1CO + chlorine, ClCl → O=[N+]([O-])c1cc(Cl)ncc1CO + hydrogen chloride, Cl: -121.9; -120.0
- O=[N+]([O-])c1ccncc1CO + chlorine, ClCl → O=[N+]([O-])c1c(Cl)cncc1CO + hydrogen chloride, Cl: -99.0; -97.6
- O=[N+]([O-])c1ccncc1CO + chlorine, ClCl → O=[N+]([O-])c1ccncc1C(O)Cl + hydrogen chloride, Cl: -127.9; -124.3
- O=[N+]([O-])c1ccncc1CO + nitric acid, O[N+](=O)[O-] → O=[N+]([O-])c1ccnc([N+](=O)[O-])c1CO + water, O: -93.5; -88.9
- O=[N+]([O-])c1ccncc1CO + methane, C → methanol, CO + Cc1cnccc1[N+](=O)[O-]: 20.7; 10.5
- O=[N+]([O-])c1ccncc1CO + 3 hydrogen, [H][H] → Nc1ccncc1CO + 2 water, O: -492.9; -479.2
- O=[N+]([O-])c1ccncc1F + 3 hydrogen, [H][H] → Nc1ccncc1F + 2 water, O: -505.8; -491.4
- O=[N+]([O-])c1ccncc1F + chlorine, ClCl → O=[N+]([O-])c1cc(Cl)ncc1F + hydrogen chloride, Cl: -118.5; -116.5
- O=[N+]([O-])c1ccncc1F + chlorine, ClCl → O=[N+]([O-])c1c(F)cncc1Cl + hydrogen chloride, Cl: -100.2; -99.2
- O=[N+]([O-])c1ccncc1F + nitric acid, O[N+](=O)[O-] → O=[N+]([O-])c1cncc(F)c1[N+](=O)[O-] + water, O: -79.1; -73.0
- O=[N+]([O-])c1ccncc1F + nitric acid, O[N+](=O)[O-] → O=[N+]([O-])c1ccnc([N+](=O)[O-])c1F + water, O: -83.6; -78.9
- O=[N+]([O-])c1ccncc1S + nitric acid, O[N+](=O)[O-] → O=[N+]([O-])c1cc([N+](=O)[O-])c(S)cn1 + water, O: -108.4; -102.5
- O=[N+]([O-])c1ccncc1S + 3 hydrogen, [H][H] → Nc1ccncc1S + 2 water, O: -499.1; -485.4
- O=[N+]([O-])c1ccncc1S + nitric acid, O[N+](=O)[O-] → O=[N+]([O-])c1cncc(S)c1[N+](=O)[O-] + water, O: -81.1; -75.0
- O=[N+]([O-])c1ccncc1S + chlorine, ClCl → O=[N+]([O-])c1ccnc(Cl)c1S + hydrogen chloride, Cl: -120.8; -117.6
- O=[N+]([O-])c1ccncc1S + chlorine, ClCl → O=[N+]([O-])c1c(S)cncc1Cl + hydrogen chloride, Cl: -99.8; -98.8
- O=[N+]([O-])c1ccncc1[N+](=O)[O-] + chlorine, ClCl → O=[N+]([O-])c1ccnc(Cl)c1[N+](=O)[O-] + hydrogen chloride, Cl: -109.4; -106.7
- O=[N+]([O-])c1ccncc1[N+](=O)[O-] + chlorine, ClCl → O=[N+]([O-])c1cncc(Cl)c1[N+](=O)[O-] + hydrogen chloride, Cl: -101.4; -98.9
- O=[N+]([O-])c1ccncc1[N+](=O)[O-] + nitric acid, O[N+](=O)[O-] → O=[N+]([O-])c1cc([N+](=O)[O-])c([N+](=O)[O-])cn1 + water, O: -97.3; -92.0
- O=[N+]([O-])c1ccncc1[N+](=O)[O-] + nitric acid, O[N+](=O)[O-] → O=[N+]([O-])c1ccnc([N+](=O)[O-])c1[N+](=O)[O-] + water, O: -79.0; -73.0
- O=[N+]([O-])c1ccncc1[N+](=O)[O-] + 3 hydrogen, [H][H] → Nc1ccncc1[N+](=O)[O-] + 2 water, O: -535.3; -522.2
- O=[N+]([O-])c1ccncc1[N+](=O)[O-] + 3 hydrogen, [H][H] → Nc1cnccc1[N+](=O)[O-] + 2 water, O: -520.8; -506.8
- O=[N+]([O-])c1cnccc1-c1ccccc1 + chlorine, ClCl → O=[N+]([O-])c1cncc(Cl)c1-c1ccccc1 + hydrogen chloride, Cl: -103.3; -103.1
- O=[N+]([O-])c1cnccc1-c1ccccc1 + nitric acid, O[N+](=O)[O-] → O=[N+]([O-])c1ccccc1-c1ccncc1[N+](=O)[O-] + water, O: -112.3; -103.9
- O=[N+]([O-])c1cnccc1-c1ccccc1 + 3 hydrogen, [H][H] → Nc1cnccc1-c1ccccc1 + 2 water, O: -481.9; -467.7
- O=[N+]([O-])c1cnccc1-c1ccccc1 + nitric acid, O[N+](=O)[O-] → O=[N+]([O-])c1cc(-c2ccccc2)c([N+](=O)[O-])cn1 + water, O: -110.3; -104.7
- O=[N+]([O-])c1cnccc1-c1ccccc1 + chlorine, ClCl → O=[N+]([O-])c1cnccc1-c1cccc(Cl)c1 + hydrogen chloride, Cl: -120.7; -117.8
- O=[N+]([O-])c1cnccc1C(F)(F)F + nitric acid, O[N+](=O)[O-] → O=[N+]([O-])c1nccc(C(F)(F)F)c1[N+](=O)[O-] + water, O: -81.9; -76.2
- O=[N+]([O-])c1cnccc1C(F)(F)F + methane, C → Cc1ccncc1[N+](=O)[O-] + fluoroform, FC(F)F: -15.3; -23.4
- O=[N+]([O-])c1cnccc1C(F)(F)F + nitric acid, O[N+](=O)[O-] → O=[N+]([O-])c1cncc([N+](=O)[O-])c1C(F)(F)F + water, O: -69.7; -63.6
- O=[N+]([O-])c1cnccc1C(F)(F)F + chlorine, ClCl → O=[N+]([O-])c1cnc(Cl)cc1C(F)(F)F + hydrogen chloride, Cl: -120.9; -118.7
- O=[N+]([O-])c1cnccc1C(F)(F)F + 3 hydrogen, [H][H] → Nc1cnccc1C(F)(F)F + 2 water, O: -501.8; -488.6
- O=[N+]([O-])c1cnccc1C(F)(F)F + chlorine, ClCl → O=[N+]([O-])c1c(C(F)(F)F)ccnc1Cl + hydrogen chloride, Cl: -109.5; -108.3